**Calculated proton affinities of C#CC1CCCC(C(=O)N=[N+]=[N-])C1 (isolated molecules, 298.15 K, machine-learned potential, ±0.6 kcal/mol)**

ion formed: atom | proton affinity (kcal/mol)
C#CC1CCCC(C(=[OH+])N=[N+]=[N-])C1: O | 199.4